Isomers, calculated (isolated molecules, 298.15 K)

**C18H23N3O2 (±0.3 kcal/mol)**

isomer: enthalpy above the lowest of these (kcal/mol)
CC(=O)[C@H]1C[C@H]2CO[C@H]2C[C@@H]([C@@H](C)c2cccc3c[nH]nc23)N1: 0.1
CC(=O)[C@H]1C[C@H]2CO[C@@H]2C[C@@H]([C@H](C)c2cccc3c[nH]nc23)N1: 1.0
CC(=O)[C@H]1C[C@H]2CO[C@H]2C[C@H]([C@@H](C)c2cccc3c[nH]nc23)N1: 2.2
CC(=O)[C@H]1C[C@H]2CO[C@H]2C[C@@H]([C@H](C)c2cccc3c[nH]nc23)N1: 0.0

**C12H20F2N2O3 (±0.3 kcal/mol)**

CC(C)(C)NC[C@H]1[C@@H](C=O)[C@H](C(=O)O)CN1C(F)F: 0.9
CC(C)(C)NC[C@H]1[C@H](C=O)[C@@H](C(=O)O)CN1C(F)F: 0.0
CC(C)(C)NC[C@H]1[C@@H](C=O)[C@@H](C(=O)O)CN1C(F)F: 3.6
CC(C)(C)NC[C@H]1[C@H](C=O)[C@H](C(=O)O)CN1C(F)F: 2.3

**C4H7BO5 (±0.5 kcal/mol)**

COC(=O)[C@H]1O[C@H]1B(O)O: 28.1
O=C1OC[C@H](B(O)O)[C@H]1O: 0.0
O=C(O)C[C@H]1O[C@@H]1B(O)O: 16.9

**C7H14OSi (±0.19 kcal/mol)**

CC[C@H]1CC[C@H]([SiH3])C1=O: 0.2
CC[C@H]1CC[C@@H]([SiH3])C1=O: 0.0

**C13H19ClFNO (±0.3 kcal/mol)**

C#C[C@H]1CC[C@@H]2CO[C@](F)(Cl)N[C@]2(C(C)C)C1: 0.0
C#C[C@H]1CC[C@@H]2CO[C@](F)(Cl)N[C@@]2(C(C)C)C1: 4.3
C#C[C@H]1CC[C@H]2CO[C@](F)(Cl)N[C@@]2(C(C)C)C1: 2.6
C#C[C@H]1CC[C@H]2CO[C@@](F)(Cl)N[C@]2(C(C)C)C1: 6.5

**C8H6N2O4 (±0.2 kcal/mol)**

O=[N+]([O-])/C=C\c1ccc([N+](=O)[O-])cc1: 5.0
O=[N+]([O-])/C=C/c1ccc([N+](=O)[O-])cc1: 0.0